Vibrations, computed (gas phase, harmonic)

N#C[C@@H](CCC(=O)O)[N+](=O)[O-], C5H6N2O4:

Harmonic vibrations (cm^-1): 32, 36, 54, 104, 141, 172, 204, 287, 339, 394, 462, 490, 524, 553, 624, 658, 704, 740, 824, 855, 921, 1005, 1031, 1056, 1116, 1175, 1216, 1253, 1315, 1338, 1342, 1383, 1412, 1443, 1471, 1480, 1628, 1813, 2305, 3066, 3079, 3108, 3133, 3148, 3770
Zero-point energy: 3.298 eV
Entropy at 298.15 K (vibrations below 60 cm^-1 counted as 60): 435.8 J/(mol K)
Rotational constants (GHz): 1.858, 0.727, 0.621

N#C[C@@H](CCCO)C1CC1, C8H13NO:

Harmonic vibrations (cm^-1): 42, 52, 82, 130, 148, 170, 252, 253, 279, 337, 380, 414, 516, 533, 601, 730, 781, 833, 855, 870, 901, 950, 966, 1003, 1011, 1056, 1080, 1085, 1106, 1130, 1137, 1158, 1191, 1202, 1226, 1228, 1293, 1317, 1350, 1367, 1390, 1403, 1425, 1428, 1476, 1485, 1492, 1520, 1528, 2286, 3028, 3039, 3046, 3056, 3074, 3103, 3107, 3144, 3150, 3167, 3232, 3246, 3841
Zero-point energy: 5.436 eV
Entropy at 298.15 K (vibrations below 60 cm^-1 counted as 60): 434.4 J/(mol K)
Rotational constants (GHz): 1.663, 0.912, 0.691